## Calculated conformers of CC(=O)[C@@H]1O[C@H]1O (isolated molecules, atoms numbered as in the SMILES, hydrogens last, from a machine-learned potential, ±0.1 kcal/mol)

conformer: shape | relative energy (kcal/mol)
1: C1-C2-C4-O5 14°; O5-C6-O7-H13 41° | 0.00
2: C1-C2-C4-O5 15°; O5-C6-O7-H13 -88° | 0.72
3: C1-C2-C4-O5 -63°; O5-C6-O7-H13 -90° | 3.43

13
CC(=O)[C@@H]1O[C@H]1O conformer 1, 0.00 kcal/mol
C -0.556 -0.253 1.784
C -1.155 -0.123 0.414
O -2.330 0.092 0.215
C -0.237 -0.269 -0.758
O 1.076 -0.832 -0.511
C 0.998 0.519 -0.880
O 1.530 0.893 -2.082
H -1.313 -0.033 2.529
H 0.299 0.413 1.902
H -0.179 -1.267 1.913
H -0.720 -0.600 -1.671
H 1.273 1.234 -0.117
H 1.313 0.225 -2.739

13
CC(=O)[C@@H]1O[C@H]1O conformer 2, 0.72 kcal/mol
C -1.814 0.376 -0.312
C -0.797 -0.610 -0.809
O -0.931 -1.249 -1.828
C 0.441 -0.806 0.013
O 0.431 -0.290 1.360
C 1.278 0.320 0.415
O 2.624 0.086 0.526
H -2.188 0.054 0.659
H -2.624 0.446 -1.030
H -1.360 1.356 -0.161
H 0.935 -1.761 -0.113
H 1.003 1.339 0.162
H 3.003 0.740 1.118

13
CC(=O)[C@@H]1O[C@H]1O conformer 3, 3.43 kcal/mol
C -2.018 -0.385 -0.552
C -0.770 -0.771 0.185
O -0.528 -1.898 0.552
C 0.201 0.354 0.446
O 0.752 0.955 -0.746
C 1.605 0.219 0.129
O 2.497 0.943 0.875
H -1.749 0.111 -1.484
H -2.582 0.333 0.044
H -2.625 -1.263 -0.747
H -0.077 1.068 1.216
H 1.982 -0.704 -0.296
H 3.312 1.037 0.377